# Computed bonds broken and formed (gas phase, 298.15 K, bond dissociation enthalpies in kJ/mol, machine-learned potential, ±2 kJ/mol)

CC(=O)Oc1cc(C(=O)O)ccn1 + methane (C) → ethane (CC) + O=COc1cc(C(=O)O)ccn1; broken C-C in CC(=O)Oc1cc(C(=O)O)ccn1 388.1, C-H in methane (C) 438.0; formed C-C in ethane (CC) 376.5, C-H in O=COc1cc(C(=O)O)ccn1 407.6; ΔH 826.1 - 784.1 = 42.0 kJ/mol

CC(=O)Oc1nccs1 + methane (C) → COc1nccs1 + acetaldehyde (CC=O); broken O-C in CC(=O)Oc1nccs1 269.7, C-H in methane (C) 438.0; formed O-C in COc1nccs1 243.9, C-H in acetaldehyde (CC=O) 372.9; ΔH 707.7 - 616.8 = 90.9 kJ/mol